## Bond strengths (computed, gas phase, 298.15 K, machine-learned potential, ±0.02 eV)

### C=CN=[N+]=[N-]

bond: radicals formed | bond dissociation enthalpy (eV)
- C-N: [CH]=C (vinyl radical) + [N]=[N+]=[N-] | 3.729
- C-H: [CH]=CN=[N+]=[N-] + [H] (hydrogen atom) | 4.901
- C-H: C=[C]N=[N+]=[N-] + [H] (hydrogen atom) | 4.689

### CC(=O)OCNS(=O)(=O)CCl

- C-C: [CH3] (methyl radical) + O=[C]OCNS(=O)(=O)CCl | 4.177
- C-O: C[C]=O (acetyl radical) + [O]CNS(=O)(=O)CCl | 4.324
- C-O: CC([O])=O + [CH2]NS(=O)(=O)CCl | 3.798
- C-N: [CH2]OC(C)=O + [NH]S(=O)(=O)CCl | 4.066
- N-S: CC(=O)OC[NH] + O=[S](=O)CCl | 3.407
- C-S: CC(=O)OCN[S](=O)=O + [CH2]Cl | 2.954
- C-Cl: [CH2]S(=O)(=O)NCOC(C)=O + [Cl] (chlorine atom) | 3.518
- C-H: [CH2]C(=O)OCNS(=O)(=O)CCl + [H] (hydrogen atom) | 4.277
- C-H: CC(=O)O[CH]NS(=O)(=O)CCl + [H] (hydrogen atom) | 4.332
- N-H: CC(=O)OC[N]S(=O)(=O)CCl + [H] (hydrogen atom) | 4.634
- C-H: CC(=O)OCNS(=O)(=O)[CH]Cl + [H] (hydrogen atom) | 4.258

### C#Cc1cccc(C(=O)CN(C)C)c1

- C-C: [C]#C + CN(C)CC(=O)c1c[c]ccc1 | 6.052
- C-C: C#Cc1c[c]ccc1 + CN(C)C[C]=O | 4.171
- C-C: C#Cc1cccc([C]=O)c1 + [CH2]N(C)C | 3.261
- C-N: C#Cc1cccc(C([CH2])=O)c1 + C[N]C | 3.162
- C-N: C#Cc1cccc(C(=O)C[N]C)c1 + [CH3] (methyl radical) | 3.433
- C-H: [C]#Cc1cccc(C(=O)CN(C)C)c1 + [H] (hydrogen atom) | 5.676
- C-H: C#Cc1[c]ccc(C(=O)CN(C)C)c1 + [H] (hydrogen atom) | 4.940
- C-H: C#Cc1c[c]cc(C(=O)CN(C)C)c1 + [H] (hydrogen atom) | 4.894
- C-H: C#Cc1cc[c]c(C(=O)CN(C)C)c1 + [H] (hydrogen atom) | 4.864
- C-H: C#Cc1cccc(C(=O)[CH]N(C)C)c1 + [H] (hydrogen atom) | 3.329
- C-H: C#Cc1cccc(C(=O)CN([CH2])C)c1 + [H] (hydrogen atom) | 4.034
- C-H: C#Cc1[c]c(C(=O)CN(C)C)ccc1 + [H] (hydrogen atom) | 4.874

### C#Cc1ccc(C(C)=O)nc1

- C-C: [C]#C + CC(=O)c1cc[c]cn1 | 6.074
- C-C: C#Cc1cc[c]nc1 + C[C]=O (acetyl radical) | 4.093
- C-C: C#Cc1ccc([C]=O)nc1 + [CH3] (methyl radical) | 3.855
- C-H: [C]#Cc1ccc(C(C)=O)nc1 + [H] (hydrogen atom) | 5.728
- C-H: C#Cc1[c]cc(C(C)=O)nc1 + [H] (hydrogen atom) | 4.918
- C-H: C#Cc1c[c]c(C(C)=O)nc1 + [H] (hydrogen atom) | 4.993
- C-H: C#Cc1ccc(C([CH2])=O)nc1 + [H] (hydrogen atom) | 4.144
- C-H: C#Cc1[c]nc(C(C)=O)cc1 + [H] (hydrogen atom) | 4.711

### COCN(C)C(=O)CN(C)C

- C-O: [CH3] (methyl radical) + CN(C)CC(=O)N(C)C[O] | 3.565
- C-O: C[O] (methoxy radical) + [CH2]N(C)C(=O)CN(C)C | 3.538
- C-N: [CH2]OC + C[N]C(=O)CN(C)C | 3.931
- C-N: COC[N]C(=O)CN(C)C + [CH3] (methyl radical) | 3.926
- C-N: C[N]COC + CN(C)C[C]=O | 3.915
- C-C: COCN(C)[C]=O + [CH2]N(C)C | 3.297
- C-N: [CH2]C(=O)N(C)COC + C[N]C | 3.269
- C-N: C[N]CC(=O)N(C)COC + [CH3] (methyl radical) | 3.438
- C-H: [CH2]OCN(C)C(=O)CN(C)C + [H] (hydrogen atom) | 4.179
- C-H: CO[CH]N(C)C(=O)CN(C)C + [H] (hydrogen atom) | 4.071
- C-H: [CH2]N(COC)C(=O)CN(C)C + [H] (hydrogen atom) | 4.034
- C-H: COCN(C)C(=O)[CH]N(C)C + [H] (hydrogen atom) | 3.597
- C-H: [CH2]N(C)CC(=O)N(C)COC + [H] (hydrogen atom) | 4.054

### CC#CCC(=O)N=CCO

- C-C: [CH3] (methyl radical) + [C]#CCC(=O)N=CCO | 5.481
- C-C: [C]#CC + [CH2]C(=O)N=CCO | 5.091
- C-C: [CH2]C#CC + O=[C]N=CCO | 2.646
- C-N: CC#CC[C]=O + [N]=CCO | 3.445
- C-C: [CH]=NC(=O)CC#CC + [CH2]O | 3.923
- C-O: [CH2]C=NC(=O)CC#CC + [OH] (hydroxyl radical) | 3.705
- C-H: [CH2]C#CCC(=O)N=CCO + [H] (hydrogen atom) | 3.956
- C-H: CC#C[CH]C(=O)N=CCO + [H] (hydrogen atom) | 3.602
- C-H: CC#CCC(=O)N=[C]CO + [H] (hydrogen atom) | 4.337
- C-H: CC#CCC(=O)N=C[CH]O + [H] (hydrogen atom) | 3.310
- O-H: CC#CCC(=O)N=CC[O] + [H] (hydrogen atom) | 4.732